Conformers, calculated (isolated molecules, atoms numbered as in the SMILES, hydrogens last, ±0.1 kcal/mol)

CCC(=S)C(C)C:

| conformer | shape | ΔE (kcal/mol) |
| --- | --- | --- |
| 1 | C1-C2-C3-S4 -105°; C2-C3-C5-C6 -122° | 0.00 |
| 2 | C1-C2-C3-S4 -105°; C2-C3-C5-C6 28° | 1.80 |

C=C/C=C\N[C@H](C=C)C(F)F:

| conformer | shape | ΔE (kcal/mol) |
| --- | --- | --- |
| 1 | C1-C2-C3-C4 -179°; C3-C4-N5-C6 -152°; C4-N5-C6-C7 -58°; N5-C6-C7-C8 130°; N5-C6-C9-F10 -174° | 0.00 |
| 2 | C1-C2-C3-C4 -180°; C3-C4-N5-C6 -157°; C4-N5-C6-C7 -69°; N5-C6-C7-C8 -15°; N5-C6-C9-F10 -176° | 0.26 |
| 3 | C1-C2-C3-C4 -179°; C3-C4-N5-C6 154°; C4-N5-C6-C7 -76°; N5-C6-C7-C8 2°; N5-C6-C9-F10 -64° | 0.72 |
| 4 | C1-C2-C3-C4 -179°; C3-C4-N5-C6 154°; C4-N5-C6-C7 -67°; N5-C6-C7-C8 121°; N5-C6-C9-F10 -61° | 1.03 |
| 5 | C1-C2-C3-C4 -178°; C3-C4-N5-C6 -157°; C4-N5-C6-C7 -157°; N5-C6-C7-C8 -118°; N5-C6-C9-F10 -64° | 1.39 |

CSC[C@H](N(C)C)n1cncc1O:

| conformer | shape | ΔE (kcal/mol) |
| --- | --- | --- |
| 1 | C1-S2-C3-C4 -86°; S2-C3-C4-N5 179°; C3-C4-N5-C6 174°; C3-C4-N8-C9 -103°; C11-C12-O13-H28 -155°; hydrogen bond O13-H···N5 1.94 Å | 0.00 |
| 2 | C1-S2-C3-C4 80°; S2-C3-C4-N5 -179°; C3-C4-N5-C6 175°; C3-C4-N8-C9 -105°; C11-C12-O13-H28 -152°; hydrogen bond O13-H···N5 1.97 Å | 3.09 |
| 3 | C1-S2-C3-C4 167°; S2-C3-C4-N5 172°; C3-C4-N5-C6 52°; C3-C4-N8-C9 -105°; C11-C12-O13-H28 -152°; hydrogen bond O13-H···N5 1.97 Å | 3.20 |
| 4 | C1-S2-C3-C4 -170°; S2-C3-C4-N5 -63°; C3-C4-N5-C6 -49°; C3-C4-N8-C9 -3°; C11-C12-O13-H28 149°; hydrogen bond O13-H···N5 1.91 Å | 4.35 |

NCC/C=C\CC(F)(F)F:

| conformer | shape | ΔE (kcal/mol) |
| --- | --- | --- |
| 1 | H11-N1-C2-C3 -175°; N1-C2-C3-C4 -67°; C2-C3-C4-C5 98°; C4-C5-C6-C7 -134°; C5-C6-C7-F8 179° | 0.00 |
| 2 | H11-N1-C2-C3 174°; N1-C2-C3-C4 64°; C2-C3-C4-C5 -100°; C4-C5-C6-C7 -107°; C5-C6-C7-F8 62° | 0.34 |
| 3 | H11-N1-C2-C3 -54°; N1-C2-C3-C4 64°; C2-C3-C4-C5 -110°; C4-C5-C6-C7 -112°; C5-C6-C7-F8 -58° | 1.21 |
| 4 | H11-N1-C2-C3 176°; N1-C2-C3-C4 -176°; C2-C3-C4-C5 -110°; C4-C5-C6-C7 102°; C5-C6-C7-F8 56° | 1.39 |

CC(=O)N[C@H]1[C@H]2COCS[C@]2(C=O)NC[C@]1(Cl)S(N)(=O)=O:

| conformer | shape | ΔE (kcal/mol) |
| --- | --- | --- |
| 1 | C1-C2-N4-C5 -177°; C2-N4-C5-C6 131°; S10-C11-C12-O13 108°; C15-C16-S18-N19 175°; C16-S18-N19-H36 129°; N4 on C5 axial; C7 on C6 equatorial; S10 on C11 equatorial; C12 on C11 axial; Cl17 on C16 equatorial; S18 on C16 axial; C5 on C6 equatorial; C12 on C11 axial; N14 on C11 equatorial; hydrogen bond N4-H···O13 2.00 Å | 0.00 |
| 2 | C1-C2-N4-C5 171°; C2-N4-C5-C6 131°; S10-C11-C12-O13 101°; C15-C16-S18-N19 -78°; C16-S18-N19-H36 138°; hydrogen bond N19-H···O3 2.14 Å | 3.60 |
| 3 | C1-C2-N4-C5 -2°; C2-N4-C5-C6 135°; S10-C11-C12-O13 107°; C15-C16-S18-N19 63°; C16-S18-N19-H36 -135°; N4 on C5 axial; C7 on C6 equatorial; S10 on C11 equatorial; C12 on C11 axial; Cl17 on C16 equatorial; S18 on C16 axial; C5 on C6 equatorial; C12 on C11 axial; N14 on C11 equatorial; hydrogen bond N4-H···O13 2.07 Å; hydrogen bond N14-H···O21 2.23 Å | 3.68 |
| 4 | C1-C2-N4-C5 -175°; C2-N4-C5-C6 130°; S10-C11-C12-O13 131°; C15-C16-S18-N19 173°; C16-S18-N19-H36 134°; hydrogen bond N4-H···O13 1.94 Å | 4.31 |
| 5 | C1-C2-N4-C5 171°; C2-N4-C5-C6 102°; S10-C11-C12-O13 -110°; C15-C16-S18-N19 168°; C16-S18-N19-H36 135°; N4 on C5 axial; C7 on C6 equatorial; S10 on C11 equatorial; C12 on C11 axial; Cl17 on C16 equatorial; S18 on C16 axial; C5 on C6 equatorial; C12 on C11 axial; N14 on C11 equatorial | 7.00 |

CC(=O)N[C@H]1[C@@H]2COCS[C@]2(C=O)NC[C@]1(Cl)S(N)(=O)=O:

| conformer | shape | ΔE (kcal/mol) |
| --- | --- | --- |
| 1 | C1-C2-N4-C5 -34°; C2-N4-C5-C6 131°; S10-C11-C12-O13 103°; C15-C16-S18-N19 163°; C16-S18-N19-H36 -72°; N4 on C5 equatorial; C7 on C6 equatorial; S10 on C11 axial; C12 on C11 equatorial; Cl17 on C16 axial; S18 on C16 equatorial; C5 on C6 axial; C12 on C11 axial; N14 on C11 equatorial; hydrogen bond N19-H···O3 2.08 Å | 0.00 |
| 2 | C1-C2-N4-C5 168°; C2-N4-C5-C6 137°; S10-C11-C12-O13 110°; C15-C16-S18-N19 -71°; C16-S18-N19-H36 -90°; hydrogen bond N19-H···O3 2.04 Å | 2.29 |
| 3 | C1-C2-N4-C5 -176°; C2-N4-C5-C6 128°; S10-C11-C12-O13 114°; C15-C16-S18-N19 -177°; C16-S18-N19-H36 -131°; hydrogen bond N14-H···O21 2.25 Å; hydrogen bond N19-H···O3 2.03 Å | 2.96 |
| 4 | C1-C2-N4-C5 164°; C2-N4-C5-C6 124°; S10-C11-C12-O13 -107°; C15-C16-S18-N19 57°; C16-S18-N19-H36 -124°; N4 on C5 equatorial; C7 on C6 equatorial; S10 on C11 axial; C12 on C11 equatorial; Cl17 on C16 axial; S18 on C16 equatorial; C5 on C6 axial; C12 on C11 axial; N14 on C11 equatorial | 5.66 |